Distorted molecules, computed positions (Å) and forces (meV/Å, ±9). Atoms in the order of the SMILES, hydrogens last

O=NOCBr:

Energy above the relaxed shape: 2269 meV

atom x y z Fx Fy Fz
O1 -0.191 0.857 -2.507 1000 -2240 4837
N2 -0.349 0.605 -1.325 -1760 2285 -2333
O3 0.635 -0.186 -0.533 3026 -450 -5287
C4 0.456 -0.245 0.764 -10147 4134 -1495
Br5 -0.701 -1.658 1.159 -395 -1776 882
H6 1.259 -0.126 1.273 5167 413 3455
H7 -0.477 0.772 0.977 3109 -2364 -61

CO[C@@](O)(CN)CCO:

Energy above the relaxed shape: 4115 meV

atom x y z Fx Fy Fz
C1 1.298 0.464 -2.098 3548 -898 -5444
O2 0.196 -0.184 -1.655 -1386 1511 559
C3 -0.036 0.203 -0.314 -2711 -3688 1960
O4 -0.071 1.589 0.023 7443 -4437 1765
C5 -1.627 -0.492 -0.010 3197 5597 690
N6 -2.491 0.515 -0.701 8488 -448 -4199
C7 1.027 -0.640 0.484 -3021 749 1252
C8 0.721 -0.471 1.993 4095 -66 620
O9 -0.208 -1.387 2.457 -1410 -491 4542
H10 1.266 0.426 -3.369 105 474 3580
H11 1.569 1.424 -1.736 -1187 1453 140
H12 2.289 0.000 -1.856 -834 -778 -205
H13 -0.827 1.863 -0.281 -7074 2504 -2568
H14 -1.681 -0.397 1.116 -522 -580 -1559
H15 -1.546 -1.426 -0.441 -273 -2112 -536
H16 -3.329 0.407 -0.372 -6397 -539 849
H17 -2.177 0.490 -1.815 -2201 -104 3912
H18 1.019 -1.759 0.212 175 2030 73
H19 1.911 -0.077 0.336 1430 -242 -244
H20 1.799 -0.749 2.456 -2221 935 -385
H21 0.470 0.594 2.213 186 -798 -90
H22 -0.300 -1.326 3.560 568 -73 -4714

C=CC[C@@H](O)[C@H](O)CSC:

Energy above the relaxed shape: 294 meV

atom x y z Fx Fy Fz
C1 -0.320 -3.703 -1.336 -1164 1133 495
C2 0.384 -2.595 -1.503 1671 577 -5
C3 0.007 -1.229 -1.005 -1231 -536 -634
C4 0.973 -0.612 -0.073 1330 -304 1801
O5 2.218 -0.495 -0.718 163 -456 -925
C6 0.611 0.773 0.435 -1744 -265 422
O7 1.704 1.229 1.179 107 614 432
C8 -0.679 0.751 1.342 393 -1017 -1268
S9 -1.018 2.332 2.074 -129 371 648
C10 -1.567 3.272 0.639 2250 862 669
H11 -1.314 -3.646 -0.872 472 -242 -167
H12 0.041 -4.618 -1.697 270 -1180 -348
H13 1.395 -2.643 -1.959 -807 -60 222
H14 -0.968 -1.317 -0.511 91 159 -124
H15 -0.084 -0.557 -1.851 -204 177 -325
H16 1.104 -1.302 0.805 -197 591 -376
H17 2.804 0.011 -0.163 101 213 332
H18 0.416 1.409 -0.445 138 -22 171
H19 1.390 1.987 1.711 206 -434 -336
H20 -1.561 0.454 0.722 647 66 560
H21 -0.511 0.000 2.148 -253 625 -436
H22 -1.830 4.256 1.014 24 53 -11
H23 -0.726 3.371 -0.065 -483 48 126
H24 -2.392 2.843 0.190 -1654 -973 -924

CO/C(CN)=N/CCO:

Energy above the relaxed shape: 1685 meV

atom x y z Fx Fy Fz
C1 -2.422 -1.221 0.976 -1233 878 -856
O2 -1.106 -1.252 1.336 4700 1735 -89
C3 -0.219 -0.198 0.804 -7684 1157 -2002
C4 1.154 -0.421 1.174 1702 738 -1347
N5 1.634 -1.518 0.258 -165 1548 342
N6 -0.947 0.674 0.061 4864 -932 1517
C7 -0.051 1.797 -0.572 -2728 -893 1860
C8 0.453 1.424 -1.905 -2137 -2836 258
O9 1.598 0.632 -1.781 -472 -3439 520
H10 -2.563 -1.288 -0.115 -40 139 432
H11 -2.764 -2.086 1.463 -1047 -1210 352
H12 -2.972 -0.356 1.382 312 -110 -339
H13 1.766 0.549 0.957 -956 -1945 555
H14 1.145 -0.708 2.210 422 30 543
H15 2.626 -1.589 0.421 40 -715 -77
H16 1.106 -2.361 0.436 393 -81 196
H17 0.748 2.081 0.107 135 35 -92
H18 -0.739 2.642 -0.678 91 -72 126
H19 -0.435 0.983 -2.534 1689 414 1023
H20 0.665 2.329 -2.316 1314 2319 -1792
H21 1.350 -0.339 -1.384 799 3240 -1130

CN(CC=O)C(=O)Cc1ccc(C(F)(F)F)cc1:

Energy above the relaxed shape: 4101 meV

atom x y z Fx Fy Fz
C1 -0.274 1.500 -1.648 -772 2688 731
N2 1.003 1.930 -1.125 -772 109 470
C3 1.070 3.269 -0.579 1889 1282 -5348
C4 0.687 3.499 0.773 -113 -837 -1273
O5 0.161 2.596 1.322 -1360 -1298 2857
C6 1.976 1.042 -0.700 -11542 -3140 -7852
O7 2.830 1.349 -0.095 11594 4034 8216
C8 1.764 -0.356 -1.187 -891 -1688 5434
C9 0.518 -1.119 -0.309 4461 2839 -2104
C10 -0.119 -2.150 -0.829 34 -2052 -3114
C11 -1.065 -2.838 -0.102 -2351 -2397 -1862
C12 -1.403 -2.456 1.158 3308 1237 1911
C13 -2.362 -3.201 2.010 -3459 2748 -1367
F14 -2.687 -4.462 1.686 1319 762 1255
F15 -3.549 -2.494 1.582 436 -877 1218
F16 -2.260 -2.916 3.337 39 -1526 -1571
C17 -0.613 -1.287 1.746 -6044 -5497 2778
C18 0.282 -0.743 0.981 168 112 -1076
H19 -0.569 2.282 -2.339 -72 -49 -602
H20 -1.090 1.549 -0.914 368 -555 244
H21 -0.255 0.590 -2.147 134 -1474 -656
H22 0.502 3.973 -1.319 673 -1019 1385
H23 2.133 3.581 -0.763 -723 62 519
H24 0.893 4.472 1.108 115 1643 1366
H25 2.722 -0.783 -0.856 -470 -618 -640
H26 1.545 -0.430 -2.167 -467 -444 -3252
H27 0.147 -2.557 -1.851 -415 750 1246
H28 -1.622 -3.649 -0.744 1005 1296 1966
H29 -0.912 -1.099 2.852 1117 245 -2220
H30 0.746 -0.031 1.479 2793 3664 1341

CN(C)COC(=N)COc1ccccc1:

Energy above the relaxed shape: 6217 meV

atom x y z Fx Fy Fz
C1 -1.051 -1.905 3.064 -17457 -19218 704
N2 -1.689 -2.307 1.723 8557 -4269 3611
C3 -0.437 -2.644 0.889 -2427 1472 186
C4 -2.506 -1.503 1.180 -3881 5248 -3811
O5 -1.969 -0.125 0.985 1212 2974 1342
C6 -1.503 0.410 -0.184 -2198 -2871 1800
N7 -1.603 -0.403 -1.174 1379 2481 -681
C8 -1.149 1.918 0.018 4232 -3942 -1343
O9 -0.529 2.307 -1.229 1496 723 539
C10 0.908 1.998 -1.391 -4685 -1195 3372
C11 1.471 2.522 -2.486 3022 -866 -2868
C12 2.810 2.091 -2.907 -1298 1439 2323
C13 3.588 1.295 -1.972 -6597 2002 -1125
C14 2.845 0.758 -0.911 909 -714 2210
C15 1.461 1.091 -0.489 6041 1610 -5723
H16 -0.613 -1.221 3.132 11635 18042 1118
H17 -0.722 -2.771 3.658 825 87 -1164
H18 -2.089 -1.850 3.793 2517 821 -1763
H19 0.268 -1.820 0.768 -363 328 -45
H20 -0.809 -2.972 -0.045 8 -286 -1116
H21 0.063 -3.397 1.383 908 -1754 1002
H22 -2.745 -1.674 0.128 -447 -1124 366
H23 -3.352 -1.232 1.798 -346 -432 90
H24 -1.230 0.166 -1.937 -116 -450 -660
H25 -2.046 2.375 0.167 -2129 1837 299
H26 -0.437 1.942 0.912 -1114 426 -1167
H27 0.848 3.066 -3.183 115 240 198
H28 3.160 2.665 -3.773 370 -826 263
H29 4.529 1.053 -2.187 3605 -1097 -536
H30 3.540 0.071 -0.288 -1819 969 -574
H31 1.123 0.610 0.306 -1953 -1661 3153